A distorted molecule: calculated positions (Å) and forces (eV/Å, ±0.009); atoms in the order of the SMILES, hydrogens last

**CO/C(Cc1ccco1)=N\Cc1cccs1**

Energy above the relaxed shape: 10.484 eV

atom x y z Fx Fy Fz
C1 -0.410 -2.462 -0.538 2.163 -5.308 2.384
O2 0.171 -1.598 0.500 -12.357 -7.068 -0.078
C3 1.147 -1.042 0.238 15.659 8.284 0.569
C4 1.996 -0.951 -1.146 -16.292 -6.741 -0.430
C5 0.903 -0.097 -1.857 9.873 -10.157 -3.590
C6 0.228 0.861 -1.685 -10.962 11.533 4.497
C7 -0.521 1.230 -2.904 0.208 2.351 -0.764
C8 0.191 0.457 -3.786 -14.366 13.245 -12.083
O9 0.901 -0.255 -3.344 13.727 -14.218 7.842
N10 1.828 -0.372 1.198 -2.021 -0.208 -1.481
C11 1.080 -0.218 2.540 -0.405 -2.821 -4.499
C12 -0.007 0.691 2.540 -0.759 2.523 -1.849
C13 -1.334 0.462 2.399 1.014 -3.821 1.803
C14 -2.043 1.611 2.353 -12.822 -7.510 0.651
C15 -1.512 2.677 2.228 7.670 9.836 -1.909
S16 0.192 2.390 2.104 1.519 0.029 1.010
H17 -1.259 -3.081 -0.156 0.386 1.473 0.102
H18 -0.586 -2.095 -1.493 -0.249 1.447 -1.258
H19 0.391 -3.401 -0.646 -1.674 2.491 -0.020
H20 1.871 -1.961 -1.608 1.195 0.934 0.136
H21 2.750 -0.491 -1.088 10.851 5.695 1.236
H22 -0.145 1.295 -0.689 1.185 -0.696 -1.451
H23 -1.119 2.168 -3.223 1.062 -1.933 1.113
H24 -0.019 0.521 -5.100 0.799 -0.411 4.032
H25 0.784 -1.193 2.810 -1.149 -1.296 0.331
H26 1.843 -0.104 3.132 3.835 1.809 3.600
H27 -1.750 -0.542 2.555 0.058 0.568 -0.176
H28 -3.260 1.630 2.344 2.853 -0.507 0.138
H29 -1.728 3.692 2.017 -1.001 0.476 0.142